Tautomeric equilibria (computed, gas phase, 298.15 K, ±0.5 kcal/mol)

tautomer A	tautomer B	ΔH (A to B) (kcal/mol)	ΔG (A to B) (kcal/mol)
CC(=O)Nc1csc(C(N)=O)n1	CC(O)=Nc1csc(C(=N)O)n1	20.8	22.2
CC(=O)Nc1csc(C(N)=O)n1	CC(O)=Nc1csc(C(N)=O)n1	8.1	8.9
CC(=O)Nc1csc(C(N)=O)n1	CC(=O)Nc1csc(C(=N)O)n1	12.5	13.1
CC(=O)Nc1csc(C(N)=O)n1	C=C(O)Nc1csc(C(N)=O)n1	25.3	25.9
CC(=O)C=C=CCc1ccc(N)cc1	C=C(O)C=C=CCc1ccc(N)cc1	11.3	12.0
O=C(O)NC1CCC1	OC(O)=NC1CCC1	19.9	20.2